Computed bonds broken and formed (gas phase, 298.15 K, bond dissociation enthalpies in kJ/mol, ±2 kJ/mol):

CN(C)CC(O)CC(F)(F)F + chloromethane (CCl) → CC(F)(F)F + CN(C)CC(O)CCl; broken C-C in CN(C)CC(O)CC(F)(F)F 423.4, C-Cl in chloromethane (CCl) 349.7; formed C-C in CC(F)(F)F 430.4, C-Cl in CN(C)CC(O)CCl 357.8; ΔH 773.1 - 788.2 = -15.1 kJ/mol